Computed reaction energies (gas phase, 298.15 K, ±0.7 kcal/mol):

reaction	type	reaction enthalpy (kcal/mol)	Gibbs energy of reaction (kcal/mol)	log10 K
CC(C)n1ccnn1 + chlorine, ClCl = CC(C)(Cl)n1ccnn1 + hydrogen chloride, Cl	chlorination of a saturated carbon	-29.1	-28.0	20.5
CC(C)n1cnc(C(F)(F)F)c1 + methane, C = Cc1cn(C(C)C)cn1 + fluoroform, FC(F)F	exchange of groups with methane	4.9	2.8	-2.0
CC(C)n1cncc1NCc1ccc(N(N)B(O)O)cc1 + methane, C = ethane, CC + CCn1cncc1NCc1ccc(N(N)B(O)O)cc1	exchange of groups with methane	7.6	5.9	-4.3
CC(C)n1cncn1 + nitric acid, O[N+](=O)[O-] = CC(C)n1ncnc1[N+](=O)[O-] + water, O	nitration of the aromatic ring with nitric acid	-20.7	-19.1	14.0
CC(C)n1ncnn1 + nitric acid, O[N+](=O)[O-] = CC(C)n1nnc([N+](=O)[O-])n1 + water, O	nitration of the aromatic ring with nitric acid	-19.3	-18.1	13.2
CC(C)n1nnc(CSc2ccncn2)n1 + hydrogen peroxide, OO = CC(C)n1nnc(CS(=O)c2ccncn2)n1 + water, O	oxidation of the sulfur atom with hydrogen peroxide	-46.9	-45.5	33.3
CC(C)n1nnc(Cl)n1 + chlorine, ClCl = CC(C)(Cl)n1nnc(Cl)n1 + hydrogen chloride, Cl	chlorination of a saturated carbon	-27.2	-26.1	19.1
CC(C)n1nnc(NCOCn2nnc(N)n2)n1 + chlorine, ClCl = CC(C)(Cl)n1nnc(NCOCn2nnc(N)n2)n1 + hydrogen chloride, Cl	chlorination of a saturated carbon	-26.5	-25.6	18.7
CC(C)n1nnnc1OB(O)O + methane, C = ethane, CC + CCn1nnnc1OB(O)O	exchange of groups with methane	5.6	4.4	-3.2
CC(C)n1nnnc1S + chlorine, ClCl = CC(C)(Cl)n1nnnc1S + hydrogen chloride, Cl	chlorination of a saturated carbon	-27.6	-26.0	19.1
CC(C1([N+](=O)[O-])CC(C)(B(O)O)C1)C1(C(F)(F)F)CO1 + methane, C = CC1(B(O)O)CC(C)([N+](=O)[O-])C1 + CCC1(C(F)(F)F)CO1	exchange of groups with methane	-0.9	-4.7	3.4